Distorted molecules, calculated positions (Å) and forces (eV/Å, ±0.009). Atoms in the order of the SMILES, hydrogens last

N#Cc1ccc(/C(=C\C(N)=O)C2CC2)cc1

Energy above the relaxed shape: 0.630 eV

28
positions, forces
N -2.596 -5.105 1.038 -1.896 -4.198 0.730
C -2.134 -4.102 0.847 2.020 4.665 -0.800
C -1.546 -2.791 0.651 -0.289 -0.561 -1.608
C -1.342 -2.290 -0.678 -0.043 -1.044 1.032
C -0.740 -1.074 -0.871 -0.517 -0.257 -1.155
C -0.383 -0.271 0.181 0.497 0.608 1.552
C 0.198 1.077 -0.017 0.788 0.482 0.034
C 1.305 1.539 0.630 -1.174 -1.998 0.189
C 2.122 0.786 1.636 -0.101 -1.844 -2.332
N 2.588 -0.454 1.224 0.225 0.078 0.979
O 2.434 1.240 2.687 0.386 1.127 1.986
C -0.517 1.898 -1.023 1.418 1.105 -0.877
C 0.134 3.182 -1.598 -2.983 -0.334 -0.483
C 0.047 1.980 -2.464 -0.048 -1.150 0.009
C -0.613 -0.739 1.468 -0.005 -0.525 1.981
C -1.185 -2.028 1.730 1.041 2.802 -2.209
H -1.603 -2.878 -1.546 -0.117 -0.158 0.189
H -0.600 -0.744 -1.886 0.103 0.164 -0.138
H 1.624 2.525 0.541 0.274 1.552 -0.293
H 2.208 -0.877 0.388 0.246 -0.083 0.458
H 3.065 -1.005 1.970 -0.759 0.580 -1.312
H -1.588 1.934 -0.951 -0.222 -0.131 0.013
H -0.612 3.975 -1.828 0.916 -0.523 0.326
H 1.067 3.481 -1.251 1.291 0.483 0.501
H 0.979 1.421 -2.671 -0.715 0.401 0.246
H -0.712 1.899 -3.249 0.453 0.303 0.214
H -0.314 -0.122 2.369 -0.464 -0.682 -1.317
H -1.381 -2.284 2.702 -0.325 -0.862 2.090

CC(=O)[C@@H]1CC[C@@H](Br)C1

Energy above the relaxed shape: 2.968 eV

20
positions, forces
C -2.683 -0.338 0.428 -1.908 -3.731 -3.374
C -1.587 0.199 -0.364 -5.227 2.645 1.763
O -1.809 1.283 -0.786 -0.239 3.914 -2.435
C -0.377 -0.349 -0.411 9.638 -3.472 1.051
C 0.502 -0.228 0.931 -2.094 2.315 2.300
C 1.788 0.614 0.720 -5.932 1.387 -3.894
C 2.055 0.246 -0.761 2.163 3.278 2.273
Br 2.957 -1.436 -0.719 0.220 -0.315 -0.601
C 0.754 0.299 -1.373 -2.300 -6.577 0.009
H -2.339 -0.792 1.258 0.877 -1.081 3.355
H -3.537 0.268 0.501 -0.482 1.199 0.466
H -3.119 -1.273 -0.127 0.791 1.304 0.583
H -0.463 -1.422 -0.478 0.114 -0.490 -0.681
H 0.768 -1.127 1.390 0.360 -1.967 -0.036
H -0.141 0.208 1.763 0.641 -0.050 -0.954
H 1.478 1.695 0.796 0.367 -0.833 -0.453
H 2.466 0.483 1.411 3.788 -1.184 3.199
H 2.663 1.125 -1.109 0.183 -1.539 -0.427
H 0.345 1.151 -1.594 -1.380 5.359 -1.120
H 0.660 -0.320 -2.238 0.421 -0.162 -1.027

CC(C)(C)[C@@H](C=O)Cc1ccc(Cl)cc1

Energy above the relaxed shape: 0.275 eV

32
positions, forces
C 0.718 0.375 -2.704 0.110 0.046 0.010
C 1.350 -0.458 -1.590 -0.401 -0.901 -0.325
C 2.709 0.035 -1.232 -0.619 4.469 1.320
C 1.562 -1.877 -2.125 -0.377 -0.275 -0.132
C 0.386 -0.495 -0.367 0.064 0.055 0.031
C 0.837 -1.553 0.616 -0.002 -0.007 0.007
O 1.486 -1.322 1.610 0.012 0.005 -0.001
C 0.216 0.852 0.346 0.021 -0.019 0.011
C -0.996 0.860 1.238 -0.016 -0.002 0.007
C -0.893 0.617 2.607 -0.037 0.007 -0.012
C -2.023 0.592 3.419 0.014 0.004 -0.026
C -3.270 0.811 2.851 0.010 0.008 -0.019
Cl -4.684 0.783 3.851 -0.001 -0.001 0.005
C -3.402 1.057 1.490 -0.054 0.007 0.003
C -2.264 1.080 0.696 0.022 -0.009 0.007
H -0.252 -0.035 -2.993 0.033 -0.009 0.021
H 0.578 1.415 -2.413 0.009 0.005 0.011
H 1.363 0.365 -3.584 -0.008 0.002 0.002
H 2.606 1.181 -0.901 0.253 -2.166 -0.623
H 3.380 0.096 -2.053 0.548 -0.393 -0.770
H 3.155 -0.412 -0.376 0.350 -0.784 0.501
H 0.609 -2.367 -2.334 0.015 -0.064 -0.030
H 2.121 -2.498 -1.423 -0.011 0.023 -0.006
H 2.132 -1.838 -3.054 -0.007 0.009 0.010
H -0.588 -0.824 -0.750 0.028 0.008 -0.020
H 0.555 -2.591 0.375 -0.007 -0.016 -0.005
H 0.118 1.645 -0.394 0.000 0.010 -0.010
H 1.108 1.055 0.935 -0.001 0.003 -0.004
H 0.080 0.436 3.041 0.022 -0.004 0.010
H -1.940 0.407 4.479 0.002 -0.007 0.013
H -4.381 1.232 1.068 0.029 -0.003 0.012
H -2.363 1.278 -0.364 -0.002 0.000 0.001

O=C(O)C[C@@H]1[C@@H]2CCC[C@@H]21

Energy above the relaxed shape: 1.553 eV

22
positions, forces
O 0.676 2.788 0.673 1.698 -4.150 2.578
C 1.135 1.732 1.264 -1.681 3.990 -3.245
O 2.422 1.666 1.621 -3.086 -5.973 1.437
C 0.336 0.459 1.471 2.039 0.397 -1.292
C 0.823 -0.658 0.555 1.963 1.618 0.583
C 0.650 -0.610 -0.971 2.681 -0.417 0.377
C -0.313 0.308 -1.575 -1.967 -1.344 -3.342
C -1.742 -0.045 -0.929 2.243 2.442 0.063
C -1.537 -1.329 -0.204 -0.025 -3.826 -2.030
C -0.007 -1.634 -0.137 -2.154 -0.159 -0.075
H 2.829 2.428 1.488 2.596 5.553 -1.174
H 0.502 0.188 2.468 -0.124 -0.630 1.593
H -0.648 0.684 1.265 -2.069 0.600 -0.019
H 1.831 -0.932 0.914 -0.641 -0.386 -0.597
H 1.557 -0.867 -1.577 -0.941 0.225 0.747
H -0.369 -0.071 -2.688 0.030 0.925 1.714
H 0.002 1.344 -1.634 -0.350 0.198 0.370
H -2.556 -0.003 -1.621 -0.305 -0.171 -0.518
H -1.882 0.791 -0.231 -0.454 -0.322 0.046
H -2.054 -2.287 -0.805 1.218 2.513 1.603
H -1.964 -1.272 0.755 -0.651 -0.325 1.253
H 0.330 -2.639 -0.126 -0.019 -0.758 -0.072

CC(=O)NCOC(=O)/C=C\[SiH3]

Energy above the relaxed shape: 2.573 eV

22
positions, forces
C 3.802 0.744 0.286 -7.213 -2.300 3.010
C 2.872 -0.256 -0.586 5.152 2.801 1.126
O 3.335 -1.226 -1.101 0.377 -2.200 -0.197
N 1.727 0.268 -0.891 -3.425 -1.224 -1.846
C 0.893 -0.500 -1.743 -5.534 3.309 -1.213
O -0.196 -1.223 -1.036 3.197 -3.829 -1.118
C -0.995 -0.596 -0.288 -2.122 -0.279 1.119
O -1.032 0.581 -0.355 -0.667 4.444 0.816
C -1.946 -1.391 0.540 -0.695 -2.253 0.552
C -3.008 -0.868 1.230 2.844 3.111 -2.124
Si -3.339 1.106 1.293 -1.314 -2.558 -0.282
H 3.059 1.644 0.455 2.001 -1.495 0.321
H 4.604 1.022 -0.227 3.491 0.823 -1.864
H 3.923 0.072 1.226 0.417 1.836 -1.339
H 1.419 1.159 -0.622 -0.360 0.862 0.536
H 0.117 0.258 -2.442 2.963 -1.922 1.621
H 1.330 -1.288 -2.292 0.923 -0.293 -0.394
H -1.751 -2.523 0.507 -0.397 1.762 0.095
H -3.692 -1.439 1.743 -1.171 -1.639 1.033
H -4.544 1.146 2.272 0.863 0.271 -0.783
H -2.205 1.773 1.843 0.555 0.596 0.291
H -3.737 1.489 -0.105 0.117 0.176 0.640

OCCC1=NNCC1

Energy above the relaxed shape: 1.233 eV

18
positions, forces
O 2.520 1.281 -0.171 -3.795 3.566 0.815
C 2.250 0.158 -0.910 0.928 -0.956 -0.580
C 1.301 -0.797 -0.229 0.308 3.693 3.872
C -0.050 -0.211 0.014 -1.564 2.045 -1.306
N -0.394 1.016 -0.276 0.700 0.014 0.043
N -1.817 1.221 -0.130 1.344 -0.294 1.123
C -2.246 0.062 0.810 -1.650 3.066 -1.847
C -1.284 -0.931 0.378 0.510 -5.149 0.770
H 1.575 1.804 -0.138 3.288 -1.712 0.017
H 3.277 -0.274 -0.943 -0.914 -0.382 -0.754
H 1.820 0.389 -1.915 0.613 -0.153 0.465
H 1.269 -1.641 -0.729 -0.599 -4.191 -2.680
H 1.670 -1.095 0.790 0.056 0.368 -0.726
H -1.924 2.178 0.272 0.064 -1.206 -0.302
H -3.298 -0.081 0.473 0.725 -0.400 0.952
H -2.120 0.373 1.842 -0.208 -0.137 0.216
H -1.073 -1.690 1.193 -0.208 0.739 -0.689
H -1.653 -1.610 -0.459 0.402 1.089 0.609

C=CC(=C)CO/C=C/C(F)F

Energy above the relaxed shape: 0.979 eV

21
positions, forces
C -0.579 -0.849 -2.743 -1.770 -0.551 1.412
C -1.687 -1.049 -1.982 2.548 0.387 -0.441
C -1.795 -0.909 -0.553 2.422 1.671 -0.349
C -2.965 -1.002 0.060 -0.402 -0.999 -0.684
C -0.478 -0.438 0.187 -2.986 -1.249 0.545
O -0.109 0.898 -0.194 -2.962 -2.188 -0.911
C 0.916 1.328 0.435 2.882 -0.251 2.277
C 1.668 0.669 1.360 1.322 4.961 -2.275
C 2.880 1.429 1.852 -1.129 -0.692 2.234
F 2.693 1.517 3.273 0.648 -0.238 -1.076
F 4.048 0.754 1.657 -0.535 0.307 0.054
H 0.346 -0.594 -2.341 1.342 0.500 0.805
H -0.576 -1.018 -3.774 -0.308 -0.151 -1.378
H -2.553 -1.311 -2.465 -2.030 -0.645 -1.147
H -3.859 -1.406 -0.409 0.239 0.334 -0.186
H -3.011 -0.864 1.083 -0.232 0.378 1.929
H 0.312 -1.159 -0.032 0.175 0.305 -0.033
H -0.787 -0.554 1.279 0.965 0.737 -1.084
H 1.156 2.317 0.142 0.346 0.839 -0.143
H 1.542 -0.273 1.671 -0.432 -3.174 1.149
H 3.005 2.480 1.598 -0.101 -0.282 -0.699

C=C(CO/C=C\CC#N)P(C)C

Energy above the relaxed shape: 10.673 eV

26
positions, forces
C -0.786 -0.169 -1.023 7.079 -2.131 16.496
C -0.791 0.188 0.458 -6.904 1.415 -12.209
C 0.290 0.017 1.155 4.202 2.506 9.774
O 1.474 -0.421 0.779 5.013 -0.156 -4.628
C 2.241 0.446 -0.111 0.511 2.361 1.825
C 3.394 0.210 -0.792 -3.047 -3.646 0.178
C 3.546 -1.315 -1.149 9.699 8.135 -4.158
C 3.173 -1.785 -2.401 0.686 0.844 -16.187
N 3.206 -1.761 -3.843 -0.611 -0.531 12.230
P -2.132 1.402 0.984 1.035 -2.498 1.573
C -2.715 0.093 2.266 -7.266 1.686 -2.999
C -3.414 1.102 -0.219 -1.674 0.667 -2.157
H 0.001 -0.625 -1.385 3.891 -2.419 -1.579
H -1.360 0.151 -1.573 -10.898 5.588 -9.579
H 0.466 1.052 1.858 -0.370 -1.714 -1.702
H 0.094 -0.597 2.032 -0.324 -0.557 0.380
H 2.140 1.580 0.028 -0.932 -1.722 0.329
H 3.848 1.035 -1.297 0.374 -0.065 -0.259
H 4.569 -1.732 -0.902 -0.587 0.698 -0.584
H 3.049 -1.866 -0.688 -8.153 -7.456 9.064
H -3.014 -0.951 1.866 0.536 1.889 0.433
H -2.131 0.042 3.033 4.099 -0.556 4.352
H -3.752 0.605 2.903 2.595 -1.567 -2.139
H -3.199 1.607 -1.274 -0.667 -0.466 2.424
H -3.523 0.044 -0.506 -0.050 0.183 0.480
H -4.405 1.463 0.296 1.763 -0.488 -1.360